**Computed enthalpies of isomers (isolated molecules, 298.15 K)**

C8H15NO2 (±0.9 kJ/mol)

isomer: relative enthalpy (kJ/mol)
N[C@@H]1CC[C@H](CC(=O)O)CC1: 3
N[C@@H]1CC[C@@H](CC(=O)O)CC1: 0

C9H16O2 (±0.9 kJ/mol)

CCO[C@@H]1CC[C@H](C=O)CC1: 1
CCO[C@@H]1CC[C@@H](C=O)CC1: 0

C10H13NO2 (±1 kJ/mol)

COc1ccc(C/C(O)=C\N)cc1: 21
COc1ccc(C/C(O)=C/N)cc1: 0

C13H21NSi (±3 kJ/mol)

C#CC[Si](C)(C)[C@H]1CC[C@H](C)[C@H](C#N)C1: 130
CN(/C=C/[Si](C)(C)C)Cc1ccccc1: 49
C/N=C(\C[Si](C)(C)C)c1ccc(C)cc1: 0

C17H28N2O3 (±1.3 kJ/mol)

O=C(N[C@H]1CCC[C@H]2OCC[C@H]2CC1)N1C[C@H]2CCO[C@@H]2C1: 63
O=C(N[C@H]1CCC[C@H]2OCC[C@H]2CC1)N1C[C@@H]2CCO[C@H]2C1: 63
O=C(N[C@H]1CCC[C@H]2OCC[C@@H]2CC1)N1C[C@H]2CCO[C@H]2C1: 1
O=C(N[C@H]1CCC[C@H]2OCC[C@H]2CC1)N1C[C@H]2CCO[C@H]2C1: 0

C15H19N3O4 (±4 kJ/mol)

C#COC(=O)N1CCC[C@H]1NC[C@H](O)c1cccc(NO)c1: 252
COC(=O)[C@H]1CO[C@@H]1CC1(C(=O)Nc2cnccn2)CCC1: 42
O=C(O)n1ccc(NC(=O)[C@]23CCC[C@H](/C=N/O)[C@H]2CC3)c1: 22
COc1nc(O[C@H]2C[C@@H]3CCCNC[C@@H]3O2)cc(C#N)c1O: 0

C9H17NS (±0.9 kJ/mol)

C[C@H]1C[C@@H]2CCNC[C@H]2[C@H]1S: 14
C[C@H]1C[C@@H]2CCNC[C@@H]2[C@H]1S: 14
C[C@H]1C[C@@H]2CCNC[C@H]2[C@@H]1S: 3
C[C@H]1C[C@H]2CCNC[C@H]2[C@@H]1S: 0

C14H12N2O2 (±1.2 kJ/mol)

O=[N+]([O-])c1ccc([C@H]2N[C@H]2c2ccccc2)cc1: 1
O=[N+]([O-])c1ccc([C@H]2N[C@@H]2c2ccccc2)cc1: 0